Conformers of O/N=C/c1ccccc1NO, computed (isolated molecules, atoms numbered as in the SMILES, hydrogens last, from a machine-learned potential, ±0.004 eV)

conformer	shape	ΔE (eV)
1	H12-O1-N2-C3 -178°; N2-C3-C4-C5 177°; C8-C9-N10-O11 -28°; C9-N10-O11-H19 122°; hydrogen bond N10-H···N2 2.02 Å	0.000
2	H12-O1-N2-C3 177°; N2-C3-C4-C5 -178°; C8-C9-N10-O11 24°; C9-N10-O11-H19 60°; hydrogen bond N10-H···N2 2.00 Å	0.088
3	H12-O1-N2-C3 179°; N2-C3-C4-C5 -177°; C8-C9-N10-O11 119°; C9-N10-O11-H19 93°; hydrogen bond O11-H···N2 1.89 Å	0.101
4	H12-O1-N2-C3 -179°; N2-C3-C4-C5 24°; C8-C9-N10-O11 -10°; C9-N10-O11-H19 121°	0.153
5	H12-O1-N2-C3 178°; N2-C3-C4-C5 -18°; C8-C9-N10-O11 119°; C9-N10-O11-H19 -48°	0.262